# Electron affinities of radicals (computed, gas phase, 298.15 K, from a machine-learned potential, ±0.6 kcal/mol)

| radical | anion | electron affinity (kcal/mol) |
| --- | --- | --- |
| OCCC(C[N]C1CCSc2ccccc21)Sc1nn[nH]n1 | OCCC(C[N-]C1CCSc2ccccc21)Sc1nn[nH]n1 | 48.6 |
| OCC1[N]C2SCCC2S1 | OCC1[N-]C2SCCC2S1 | 53.2 |
| [O]CCC(CNC1CCSc2ccccc21)Sc1nn[nH]n1 | [O-]CCC(CNC1CCSc2ccccc21)Sc1nn[nH]n1 | 59.0 |
| [O]CC1NC2SCCC2S1 | [O-]CC1NC2SCCC2S1 | 59.4 |
| [O]CC(CCO)CC1CCC(F)CC1 | [O-]CC(CCO)CC1CCC(F)CC1 | 63.2 |
| [O]CC1OC(C(F)(F)F)Cc2onnc21 | [O-]CC1OC(C(F)(F)F)Cc2onnc21 | 66.5 |
| [O]CCC(CO)CC1CCC(F)CC1 | [O-]CCC(CO)CC1CCC(F)CC1 | 67.2 |
| [O]CC=Cc1nnns1 | [O-]CC=Cc1nnns1 | 72.3 |
| [O]CN(c1nnon1)C(Cl)CCO | [O-]CN(c1nnon1)C(Cl)CCO | 83.3 |
| OCCC(CNC1CCSc2ccccc21)SC1=N[N]N=N1 | OCCC(CNC1CCSc2ccccc21)Sc1nn[n-]n1 | 93.8 |